Computed acidities (isolated molecules, 298.15 K, ±0.5 kcal/mol)

CCc1ccncc1NC(C)=O

ion formed	atom	deprotonation enthalpy (kcal/mol)
CCc1ccncc1[N-]C(C)=O	N	342.5
[CH2-]C(=O)Nc1cnccc1CC	C	364.1

CCc1ccncc1O

ion formed	atom	deprotonation enthalpy (kcal/mol)
CCc1ccncc1[O-]	O	342.3